Computed acidities of C=C(C)C=CC(C=O)c1ccc(C)cc1 (gas phase, 298.15 K, ±0.6 kcal/mol)

ion formed                     atom  deprotonation enthalpy (kcal/mol)
C=C(C)C=C[C-](C=O)c1ccc(C)cc1  C     336.6